# Reaction enthalpies from bond strengths (calculated, isolated molecules, 298.15 K, bond dissociation enthalpies in kcal/mol, from a machine-learned potential, ±0.5 kcal/mol)

NCC#CCBr + hydrogen bromide, Br -> bromine, BrBr + CC#CCN
Broken: Br-C in NCC#CCBr 56.9, Br-H in hydrogen bromide, Br 87.2
Formed: Br-Br in bromine, BrBr 46.0, C-H in CC#CCN 90.9
ΔH = 144.1 - 136.9 = 7.2 kcal/mol

[N-]=[N+]=NCC(=O)OCO + hydrogen peroxide, OO -> OCOO + [N-]=[N+]=NCC(=O)O
Broken: O-C in [N-]=[N+]=NCC(=O)OCO 98.6, O-O in hydrogen peroxide, OO 50.1
Formed: O-O in OCOO 43.5, C-O in [N-]=[N+]=NCC(=O)O 108.7
ΔH = 148.7 - 152.2 = -3.5 kcal/mol